# Car cut from calcium oxide, Ca22O22, heated, 1.5 ps at each temperature, computed

temperature (K),bonds left from before heating,pieces,outcome
300,93%,1,bends but holds
700,93%,1,bends but holds
1100,90%,1,bends but holds
1600,90%,1,bends but holds
2200,86%,1,bends but holds


# Horse cut from diamond, C64H70, heated, 1.5 ps at each temperature

temperature (K)  bonds left from before heating  pieces  outcome
300              100%                            1       holds its shape
700              100%                            1       holds its shape
1100             100%                            1       holds its shape
1600             99%                             1       holds its shape
2200             99%                             1       bends but holds


# House cut from copper, Cu36, heated, 1.5 ps at each temperature

| temperature (K) | bonds left from before heating | pieces | outcome |
| --- | --- | --- | --- |
| 300 | 100% | 1 | bends but holds |
| 700 | 100% | 1 | holds its shape |
| 1100 | 91% | 1 | bends but holds |
| 1600 | 63% | 1 | loses its order |
| 2200 | 40% | 1 | loses its order |


# Mushroom cut from table salt, Na11Cl11, heated, 1.5 ps at each temperature

| temperature (K) | bonds left from before heating | pieces | outcome |
| --- | --- | --- | --- |
| 300 | 92% | 1 | bends but holds |
| 700 | 84% | 1 | rearranges |
| 1100 | 73% | 1 | rearranges |
| 1600 | 57% | 1 | loses its order |
| 2200 | 38% | 2 | loses its order and sheds a piece |

Pieces at the end of 2200 K: Na10Cl10 and NaCl